# Isomers (calculated, isolated molecules, 298.15 K)

## C5H8F3NO2 (±0.5 kcal/mol)

isomer,relative enthalpy (kcal/mol)
COCNC(=O)CC(F)(F)F,9.6
CN(CC(F)(F)F)C(=O)CO,8.3
CN(CO)C(=O)CC(F)(F)F,6.5
CC(=O)N(C)COC(F)(F)F,5.2
O=C(CC(F)(F)F)NCCO,1.6
O=C(CCO)NCC(F)(F)F,0.0

## C7H9N3 (±0.5 kcal/mol)

isomer,relative enthalpy (kcal/mol)
CN(/C=C\C#N)CCC#N,19.4
Nc1ccnc(C2CC2)n1,0.0

## C14H20N4O2 (±0.3 kcal/mol)

isomer,relative enthalpy (kcal/mol)
O/N=C/[C@@H]1C[C@H]2C[C@@H](Oc3cccnc3)N[C@H]2CCN1,2.9
O/N=C/[C@@H]1C[C@H]2C[C@@H](Oc3cccnc3)N[C@@H]2CCN1,1.1
O/N=C/[C@@H]1C[C@H]2C[C@H](Oc3cccnc3)N[C@@H]2CCN1,0.4
O/N=C/[C@@H]1C[C@@H]2C[C@@H](Oc3cccnc3)N[C@@H]2CCN1,0.0

## C7H11NO4 (±0.2 kcal/mol)

isomer,relative enthalpy (kcal/mol)
CO/C(CC(=O)O)=N\CC(C)=O,1.8
CO/C(CC(=O)O)=N/CC(C)=O,0.0